Conformers (computed, gas phase, atoms numbered as in the SMILES, hydrogens last, ±0.1 kcal/mol)

CC(=O)[C@@H]1CCC[C@H]2CCCC[C@@H]21:

conformer  shape              relative energy (kcal/mol)
1          C1-C2-C4-C5 -133°  0.00
2          C1-C2-C4-C5 -86°   0.48
3          C1-C2-C4-C5 -81°   0.73
4          C1-C2-C4-C5 49°    0.83
5          C1-C2-C4-C5 -134°  1.60

CC(=O)[C@@H]1CCC[C@H]2CCCC[C@H]21:

conformer  shape                                                                                                               relative energy (kcal/mol)
1          C1-C2-C4-C5 -98°; C2 on C4 equatorial; C9 on C8 axial; C12 on C13 equatorial; C7 on C8 equatorial; C4 on C13 axial  0.00
2          C1-C2-C4-C5 -84°                                                                                                    5.39
3          C1-C2-C4-C5 -91°                                                                                                    5.66
4          C1-C2-C4-C5 66°                                                                                                     6.35

CC(=O)Nc1nnc(C#N)nc1[C@@H](O)C(C)(C)C:

conformer  shape                                                                                                                                  relative energy (kcal/mol)
1          C1-C2-N4-C5 2°; C2-N4-C5-N6 16°; N11-C12-C13-O14 144°; C12-C13-O14-H24 -173°; C12-C13-C15-C16 180°; hydrogen bond N4-H···O14 1.91 Å    0.00
2          C1-C2-N4-C5 -167°; C2-N4-C5-N6 127°; N11-C12-C13-O14 -35°; C12-C13-O14-H24 35°; C12-C13-C15-C16 58°; hydrogen bond O14-H···N11 2.12 Å  1.31
3          C1-C2-N4-C5 4°; C2-N4-C5-N6 3°; N11-C12-C13-O14 -34°; C12-C13-O14-H24 35°; C12-C13-C15-C16 60°; hydrogen bond O14-H···N11 2.11 Å       1.37

CC(=O)c1ccc2c(c1)C[C@@H]2F:

conformer  shape              relative energy (kcal/mol)
1          C1-C2-C4-C5 -1°    0.00
2          C1-C2-C4-C5 -177°  0.11

NCc1ccnc(C(N)=O)n1:

conformer  shape                                                                     relative energy (kcal/mol)
1          H12-N1-C2-C3 -66°; N1-C2-C3-C4 147°; N6-C7-C8-N9 3°; C7-C8-N9-H18 -3°     0.00
2          H12-N1-C2-C3 164°; N1-C2-C3-C4 -16°; N6-C7-C8-N9 1°; C7-C8-N9-H18 -2°     0.02
3          H12-N1-C2-C3 -75°; N1-C2-C3-C4 -17°; N6-C7-C8-N9 179°; C7-C8-N9-H18 1°    0.65
4          H12-N1-C2-C3 62°; N1-C2-C3-C4 -127°; N6-C7-C8-N9 -176°; C7-C8-N9-H18 -2°  1.21

CC(C)[C@@H]1C[C@@H](N)CO1:

conformer  shape                                relative energy (kcal/mol)
1          C1-C2-C4-C5 -61°; C5-C6-N7-H21 173°  0.00
2          C1-C2-C4-C5 -61°; C5-C6-N7-H21 60°   0.03
3          C1-C2-C4-C5 62°; C5-C6-N7-H21 178°   0.54
4          C1-C2-C4-C5 -71°; C5-C6-N7-H21 48°   0.92
5          C1-C2-C4-C5 60°; C5-C6-N7-H21 172°   0.93